**Bonds broken and formed, calculated (isolated molecules, 298.15 K, bond dissociation enthalpies in kJ/mol, ±1.8 kJ/mol)**

CSNC(N)=S + C → CC + NC(=S)NS; broken C-S in CSNC(N)=S 257.0, C-H in C 438.0; formed C-C in CC 376.5, S-H in NC(=S)NS 299.3; ΔH 695.0 - 675.8 = 19.2 kJ/mol